Geometry (computed, gas phase, Å, at the energy minimum)

50
C20H27NO2
C -0.231 1.262 1.064
C -1.126 -1.059 -3.886
C 0.023 2.774 1.099
C -0.031 -0.752 -3.079
H 2.086 -3.506 -0.991
O 0.948 -0.669 0.161
H 2.308 -1.172 -1.324
H 1.624 -2.942 0.638
C 0.273 -1.581 -2.012
H -0.471 1.484 3.124
O 1.266 2.930 1.809
H 2.125 3.554 -1.084
C -1.282 -0.958 2.751
H 2.387 1.217 2.171
H 2.469 1.588 0.155
H 0.942 2.823 -2.143
H -1.889 -0.458 3.513
C 0.130 3.450 -0.248
C 0.254 0.951 2.492
H -1.363 -2.030 2.938
C 0.173 -0.500 2.924
C 1.531 1.754 2.588
H -0.124 -4.403 -0.655
H -1.376 -0.427 -4.725
C 1.724 1.497 -0.630
C 0.546 0.662 -0.140
H 0.846 -1.120 2.340
H -2.927 -0.888 1.364
C 1.334 -1.485 -0.944
H -2.745 -2.418 -4.242
C -1.865 -0.633 1.372
H -2.117 1.031 0.005
H 0.260 4.522 -0.100
H 0.574 0.121 -3.288
N -0.009 -3.403 -0.642
H 2.199 0.973 -1.462
H -0.780 3.244 1.680
C 1.271 2.880 -1.104
H -1.383 -1.256 0.619
H -0.832 3.317 -0.750
H -2.195 -3.911 -2.350
C 1.361 -2.921 -0.417
H -0.183 0.625 -0.959
H 0.458 -0.588 3.976
C -1.701 0.846 0.999
C -1.897 -2.188 -3.612
H -2.268 1.461 1.705
H 1.771 2.057 3.607
C -1.594 -3.034 -2.548
C -0.494 -2.721 -1.757
SMILES: c1ccc2c(c1)NC[C@@H]2O[C@@H]1CCC[C@@H]2OC[C@@H]3CCCC[C@]321